Reaction thermochemistry, calculated (isolated molecules, 298.15 K, machine-learned potential, ±3 kJ/mol):

reaction: ΔH (kJ/mol); ΔG (kJ/mol); log10 K
- C#Cc1cc(C(C)C)no1 + ClCl ⇌ C#Cc1onc(C(C)C)c1Cl + Cl: -104.5; -101.7; 17.8
- C#Cc1cc(C(C)C)no1 + [H][H] ⇌ C=Cc1cc(C(C)C)no1: -187.6; -150.3; 26.3
- C#Cc1cc(C(C)C)no1 + ClCl ⇌ C#Cc1cc(C(C)(C)Cl)no1 + Cl: -128.0; -123.5; 21.6
- C#Cc1cc(C(C)C)no1 + O[N+](=O)[O-] ⇌ C#Cc1onc(C(C)C)c1[N+](=O)[O-] + O: -96.1; -88.4; 15.5
- C#Cc1cc(C(C)C)no1 + C ⇌ C#C + Cc1cc(C(C)C)no1: 13.9; 12.5; -2.2
- C#Cc1cc(C(C)C)no1 + ClCl ⇌ C#Cc1cc(C(C)CCl)no1 + Cl: -117.1; -114.0; 20.0
- CC(=O)NCCN=[N+]=[N-] + C ⇌ CCNC(C)=O + CN=[N+]=[N-]: 24.1; 12.2; -2.1
- CC(=O)NCCN=[N+]=[N-] + O ⇌ CC(=O)O + [N-]=[N+]=NCCN: 26.3; 20.5; -3.6
- CC(=O)NCCN=[N+]=[N-] + C ⇌ CC + [N-]=[N+]=NCCNC=O: 39.3; 37.1; -6.5
- CC(=O)NCCN=[N+]=[N-] + ClCl ⇌ CC(=O)NC(Cl)CN=[N+]=[N-] + Cl: -127.2; -124.4; 21.8
- CC(=O)NCCN=[N+]=[N-] + C#C ⇌ CC(=O)NCCn1ccnn1: -280.4; -226.8; 39.7
- CC(=O)NCCN=[N+]=[N-] + ClCl ⇌ [N-]=[N+]=NCCNC(=O)CCl + Cl: -111.7; -105.8; 18.5
- CC(=O)NCCN=[N+]=[N-] + [H][H] ⇌ CC(=O)NCCN + N#N: -319.8; -328.1; 57.5
- N#CCC(=O)Cc1ccc(C(F)(F)F)cc1 + NO ⇌ N#CCC(Cc1ccc(C(F)(F)F)cc1)=NO + O: -50.9; -43.3; 7.6
- N#CCC(=O)Cc1ccc(C(F)(F)F)cc1 + [H][H] ⇌ N#CCC(O)Cc1ccc(C(F)(F)F)cc1: -74.1; -36.4; 6.4
- N#CCC(=O)Cc1ccc(C(F)(F)F)cc1 + CN ⇌ CN=C(CC#N)Cc1ccc(C(F)(F)F)cc1 + O: -7.3; -2.3; 0.4
- N#CCC(=O)Cc1ccc(C(F)(F)F)cc1 + ClCl ⇌ N#CC(Cl)C(=O)Cc1ccc(C(F)(F)F)cc1 + Cl: -82.9; -79.0; 13.8
- N#CCC(=O)Cc1ccc(C(F)(F)F)cc1 + O ⇌ NC(=O)CC(=O)Cc1ccc(C(F)(F)F)cc1: -81.8; -34.4; 6.0
- N#CCC(=O)Cc1ccc(C(F)(F)F)cc1 + ClCl ⇌ N#CCC(=O)Cc1ccc(C(F)(F)F)c(Cl)c1 + Cl: -107.8; -103.9; 18.2
- N#CCC(=O)Cc1ccc(C(F)(F)F)cc1 + ClCl ⇌ N#CCC(=O)Cc1ccc(C(F)(F)F)cc1Cl + Cl: -119.2; -114.5; 20.1
- N#CCC(=O)Cc1ccc(C(F)(F)F)cc1 + C ⇌ CCc1ccc(C(F)(F)F)cc1 + N#CCC=O: 43.9; 30.4; -5.3